# Proton affinities, calculated (gas phase, 298.15 K, ±0.6 kcal/mol)

## COC(=O)c1cccc(NC(=O)c2ncn[nH]2)c1

ion formed: atom | proton affinity (kcal/mol)
COC(=O)c1cccc(NC(=O)c2[nH]nc[nH+]2)c1: N | 211.2
COC(=[OH+])c1cccc(NC(=O)c2ncn[nH]2)c1: O | 204.9
COC(=O)c1cccc(NC(=[OH+])c2ncn[nH]2)c1: O | 204.6
COC(=O)c1cccc(NC(=O)c2nc[nH+][nH]2)c1: N | 202.3
C[OH+]C(=O)c1cccc(NC(=O)c2ncn[nH]2)c1: O | 182.7

## COC(=O)c1cccc(S(N)(=O)=O)c1

COC(=[OH+])c1cccc(S(N)(=O)=O)c1: O | 198.8
COC(=O)c1cccc(S(N)(=O)=[OH+])c1: O | 194.8
C[OH+]C(=O)c1cccc(S(N)(=O)=O)c1: O | 177.3

## COC(=O)c1cccc2c(NN)cccc12

COC(=O)c1cccc2c([NH2+]N)cccc12: N | 214.9
COC(=O)c1cccc2c(N[NH3+])cccc12: N | 211.9
COC(=[OH+])c1cccc2c(NN)cccc12: O | 210.3

## COC(=O)c1cccc2c1CCCC2

COC(=[OH+])c1cccc2c1CCCC2: O | 208.1